Relaxed molecules: calculated positions (Å); atoms in the order of the SMILES, hydrogens last

30
C15H14O
C -3.515 -1.018 1.565
C -2.362 -1.145 2.328
C -1.191 -0.492 1.948
C -1.163 0.296 0.799
C 0.094 0.998 0.324
C 0.729 0.277 -0.845
C 1.045 0.974 -2.009
C 1.650 0.331 -3.085
C 1.950 -1.023 -3.002
C 1.637 -1.728 -1.844
C 1.027 -1.086 -0.773
C 1.065 1.252 1.456
C 2.514 1.273 1.273
O 1.870 0.160 1.903
C -2.329 0.416 0.039
C -3.496 -0.233 0.416
H -4.422 -1.526 1.862
H -2.367 -1.753 3.222
H -0.296 -0.607 2.546
H -0.205 1.989 -0.034
H 0.814 2.031 -2.074
H 1.883 0.887 -3.982
H 2.421 -1.526 -3.835
H 1.868 -2.781 -1.774
H 0.782 -1.638 0.123
H 0.653 1.841 2.271
H 3.124 1.875 1.933
H 2.923 1.060 0.294
H -2.314 1.021 -0.860
H -4.389 -0.127 -0.183

Bonds of each atom but hydrogen, with their lengths:
C1: C2 1.388, C16 1.392, H17 1.081
C2: C1 1.388, C3 1.394, H18 1.081
C3: C2 1.394, C4 1.394, H19 1.083
C4: C3 1.394, C5 1.516, C15 1.397
C5: C4 1.516, C6 1.513, C12 1.513, H20 1.095
C6: C5 1.513, C7 1.393, C11 1.397
C7: C6 1.393, C8 1.392, H21 1.084
C8: C7 1.392, C9 1.389, H22 1.081
C9: C8 1.389, C10 1.391, H23 1.081
C10: C9 1.391, C11 1.390, H24 1.080
C11: C6 1.397, C10 1.390, H25 1.081
C12: C5 1.513, C13 1.461, O14 1.428, H26 1.087
C13: C12 1.461, O14 1.432, H27 1.082, H28 1.082
O14: C12 1.428, C13 1.432
C15: C4 1.397, C16 1.388, H29 1.084
C16: C1 1.392, C15 1.388, H30 1.081

Aromatic bonds: C1:C2, C1:C16, C2:C3, C3:C4, C4:C15, C6:C7, C6:C11, C7:C8, C8:C9, C9:C10, C10:C11, C15:C16

SMILES: c1ccc(C(c2ccccc2)[C@@H]2CO2)cc1


32
C13H17ClSi
C -2.345 -0.460 2.875
Si -0.586 -0.927 2.464
C 0.613 0.258 3.268
C -0.211 -2.668 3.026
C -0.369 -0.828 0.620
C -1.163 -0.437 -0.398
C -0.153 -0.694 -1.498
C 0.298 0.481 -2.315
C 0.566 1.709 -1.706
C 1.008 2.797 -2.445
C 1.185 2.657 -3.816
Cl 1.740 4.010 -4.747
C 0.924 1.452 -4.450
C 0.482 0.372 -3.692
C 0.792 -1.141 -0.327
H -2.507 -0.456 3.954
H -3.052 -1.163 2.433
H -2.584 0.535 2.498
H 0.390 1.289 2.990
H 1.639 0.044 2.965
H 0.566 0.186 4.356
H 0.808 -2.953 2.758
H -0.307 -2.759 4.109
H -0.891 -3.387 2.566
H -2.177 -0.058 -0.438
H -0.421 -1.520 -2.161
H 0.422 1.815 -0.638
H 1.214 3.745 -1.971
H 1.065 1.362 -5.517
H 0.276 -0.571 -4.184
H 1.108 -2.184 -0.363
H 1.670 -0.503 -0.212

Bonds of each atom but hydrogen, with their lengths:
C1: Si2 1.866, H16 1.091, H17 1.091, H18 1.091
Si2: C1 1.866, C3 1.868, C4 1.867, C5 1.859
C3: Si2 1.868, H19 1.091, H20 1.091, H21 1.091
C4: Si2 1.867, H22 1.092, H23 1.091, H24 1.091
C5: Si2 1.859, C6 1.349, C15 1.531
C6: C5 1.349, C7 1.515, H25 1.083
C7: C6 1.515, C8 1.501, C15 1.570, H26 1.093
C8: C7 1.501, C9 1.397, C14 1.394
C9: C8 1.397, C10 1.388, H27 1.083
C10: C9 1.388, C11 1.389, H28 1.080
C11: C10 1.389, Cl12 1.734, C13 1.386
Cl12: C11 1.734
C13: C11 1.386, C14 1.392, H29 1.080
C14: C8 1.394, C13 1.392, H30 1.083
C15: C5 1.531, C7 1.570, H31 1.090, H32 1.091

Double bond: C5=C6
Aromatic bonds: C8:C9, C8:C14, C9:C10, C10:C11, C11:C13, C13:C14

C7 [C@@H]: H26, C8, C15 clockwise seen from C6

SMILES: C[Si](C)(C)C1=C[C@@H](c2ccc(Cl)cc2)C1